Enthalpies of homolysis (computed, gas phase, 298.15 K, machine-learned potential, ±0.5 kcal/mol)

CC(C)C(N)C[N+](=O)[O-]:

bond,radicals formed,enthalpy of homolysis (kcal/mol)
C-H,[CH2]C(C)C(N)C[N+](=O)[O-] + [H] (hydrogen atom),101.3
N-H,CC(C)C([NH])C[N+](=O)[O-] + [H] (hydrogen atom),101.0
C-H,C[C](C)C(N)C[N+](=O)[O-] + [H] (hydrogen atom),96.4
C-H,CC(C)C(N)[CH][N+](=O)[O-] + [H] (hydrogen atom),96.1
C-H,CC(C)[C](N)C[N+](=O)[O-] + [H] (hydrogen atom),89.5
C-C,[CH3] (methyl radical) + C[CH]C(N)C[N+](=O)[O-],88.4
C-N,CC(C)[CH]C[N+](=O)[O-] + [NH2] (amino radical),85.9
C-C,CC(C)[CH]N + [CH2][N+](=O)[O-],83.9
C-C,C[CH]C (isopropyl radical) + N[CH]C[N+](=O)[O-],77.7
C-N,[CH2]C(N)C(C)C + O=[N+][O-],62.5

C#CCC(C)(C)CN:

bond,radicals formed,enthalpy of homolysis (kcal/mol)
C-H,[C]#CCC(C)(C)CN + [H] (hydrogen atom),132.9
C-C,[C]#C + [CH2]C(C)(C)CN,126.8
C-H,C#CCC([CH2])(C)CN + [H] (hydrogen atom),102.4
N-H,C#CCC(C)(C)C[NH] + [H] (hydrogen atom),99.1
C-H,C#CCC(C)(C)[CH]N + [H] (hydrogen atom),93.1
C-H,C#C[CH]C(C)(C)CN + [H] (hydrogen atom),89.9
C-C,C#CC[C](C)CN + [CH3] (methyl radical),89.2
C-N,C#CCC([CH2])(C)C + [NH2] (amino radical),87.0
C-C,C#CC[C](C)C + [CH2]N,81.6
C-C,C#C[CH2] + C[C](C)CN,77.9